## Enthalpies of isomers (calculated, isolated molecules, 298.15 K, machine-learned potential, ±0.3 kcal/mol)

### C7H13NO

{"isomer": "C=CCN(C)/C=C\\CO", "enthalpy_above_the_lowest_of_these_kcal_per_mol": 4.1}
{"isomer": "C=CCN(C)/C=C/CO", "enthalpy_above_the_lowest_of_these_kcal_per_mol": 0.0}

### C16H22BrN2O3PS

{"isomer": "CC[P@@](C)[C@@H](Nc1ccc(Br)[nH]1)c1cccc(S(C)(=O)=O)c1OC", "enthalpy_above_the_lowest_of_these_kcal_per_mol": 2.4}
{"isomer": "CC[P@@](C)[C@H](Nc1ccc(Br)[nH]1)c1cccc(S(C)(=O)=O)c1OC", "enthalpy_above_the_lowest_of_these_kcal_per_mol": 0.0}

### C16H24N2O2

{"isomer": "CCO[C@@]1(C(C)=O)CCCCC[C@H]1Nc1ccccn1", "enthalpy_above_the_lowest_of_these_kcal_per_mol": 3.5}
{"isomer": "CCO[C@@]1(C(C)=O)CCCCC[C@@H]1Nc1ccccn1", "enthalpy_above_the_lowest_of_these_kcal_per_mol": 0.0}